## Deprotonation enthalpies of CC(=O)NC1CCCCC1C(C)(C)C, computed (isolated molecules, 298.15 K, machine-learned potential, ±0.03 eV)

ion formed                    atom  deprotonation enthalpy (eV)
CC(=O)[N-]C1CCCCC1C(C)(C)C    N     15.392
[CH2-]C(=O)NC1CCCCC1C(C)(C)C  C     16.232